Effects of one substituent (computed, gas phase, 298.15 K, machine-learned potential, ±0.03 eV)

Addition of methanol to the carbonyl group with CO:

substituent: molecule; product; reaction enthalpy (eV)
bromo: COP(=O)(OC)OCC(=O)CBr; COC(O)(CBr)COP(=O)(OC)OC; -0.519
phenyl: COP(=O)(OC)OCC(=O)Cc1ccccc1; COC(O)(COP(=O)(OC)OC)Cc1ccccc1; -0.502
H: COP(=O)(OC)OCC(C)=O; COC(C)(O)COP(=O)(OC)OC; -0.466
mercapto: COP(=O)(OC)OCC(=O)CS; COC(O)(CS)COP(=O)(OC)OC; -0.398
hydroxymethyl: COP(=O)(OC)OCC(=O)CCO; COC(O)(CCO)COP(=O)(OC)OC; -0.384

Bond dissociation enthalpy:

substituent: molecule; product; bond dissociation enthalpy (eV)
H: COC(=O)CNC(=O)CN; COC(=O)CNC(=O)C[NH] + [H]; 4.331
phenyl: COC(=O)CNC(=O)C(N)c1ccccc1; COC(=O)CNC(=O)C([NH])c1ccccc1 + [H]; 4.369
cyano: COC(=O)CNC(=O)C(N)C#N; COC(=O)CNC(=O)C([NH])C#N + [H]; 4.455
fluoro: COC(=O)CNC(=O)C(N)F; COC(=O)CNC(=O)C([NH])F + [H]; 4.457
acetoxy: COC(=O)CNC(=O)C(N)OC(C)=O; COC(=O)CNC(=O)C([NH])OC(C)=O + [H]; 4.521

Proton affinity:

substituent: molecule; product; proton affinity (eV)
methoxycarbonyl: COC(=O)PCOc1ccccc1; COC(=O)[PH2+]COc1ccccc1; 8.712
carboxymethyl: O=C(O)CPCOc1ccccc1; O=C(O)C[PH2+]COc1ccccc1; 9.222
acetamido: CC(=O)NPCOc1ccccc1; CC(=O)N[PH2+]COc1ccccc1; 9.263
2-oxopropyl: CC(=O)CPCOc1ccccc1; CC(=O)C[PH2+]COc1ccccc1; 9.382
aminomethyl: NCPCOc1ccccc1; NC[PH2+]COc1ccccc1; 9.395